Proton affinities (calculated, gas phase, 298.15 K, ±0.02 eV)

**C=CCN(C)C=C**

ion formed: atom, proton affinity (eV)
C=CC[NH+](C)C=C: N, 9.580

**C=CCN(C)C=CCl**

C=CC[NH+](C)C=CCl: N, 9.579

**C=CN(C)CB(O)O**

C=C[NH+](C)CB(O)O: N, 9.677

**C=CN(C)CC(=C)C**

C=C[NH+](C)CC(=C)C: N, 9.609